Bond lengths and angles of CC[C@H]1[C@H](F)[C@H](CO)NC[C@@H]1NO, computed (isolated molecules, atoms numbered as in the SMILES, hydrogens last):

bond	length (Å)
C1-C2	1.525
C2-C3	1.535
C3-C4	1.519
C4-F5	1.398
C4-C6	1.520
C6-C7	1.523
C7-O8	1.424
C6-N9	1.457
N9-C10	1.458
C10-C11	1.519
C11-N12	1.461
N12-O13	1.442
C11-C3	1.537

angle	value (degrees)
C1-C2-C3	113.9
C2-C3-C4	110.7
C2-C3-C11	112.7
C4-C3-C11	108.4
C3-C4-F5	108.8
C3-C4-C6	114.0
F5-C4-C6	108.5
C4-C6-C7	112.8
C4-C6-N9	107.1
C7-C6-N9	114.6
C6-C7-O8	105.9
C6-N9-C10	113.2
N9-C10-C11	109.0
C10-C11-N12	109.7